Calculated electron affinities of radicals (isolated molecules, 298.15 K, ±0.5 kcal/mol):

radical	anion	electron affinity (kcal/mol)
NC(=O)[CH]OCCl	NC(=O)[CH-]OCCl	37.8
CC#CCC(=O)[CH]SC	CC#CCC(=O)[CH-]SC	43.7
CC(C)C1CC(Cl)CC[C]1C(=O)O	CC(C)C1CC(Cl)CC[C-]1C(=O)O	47.3
CC#C[CH]C(=O)CSC	CC#C[CH-]C(=O)CSC	48.9
O=CC1=CC[CH]S1(=O)=O	O=CC1=CC[CH-]S1(=O)=O	50.9
C#C[CH]S(=O)(=O)NCC(N)=O	C#C[CH-]S(=O)(=O)NCC(N)=O	64.8
CC(C)C1CC(Oc2cnnc([S])n2)CO1	CC(C)C1CC(Oc2cnnc([S-])n2)CO1	73.7
[NH]C(=O)COCCl	[NH-]C(=O)COCCl	77.4
[NH]C(=O)c1cnc(Cc2ccccc2)nc1	[NH-]C(=O)c1cnc(Cc2ccccc2)nc1	80.0
C#CCS(=O)(=O)[N]CC(N)=O	C#CCS(=O)(=O)[N-]CC(N)=O	83.9
CC(C)C1CC(Cl)CCC1C([O])=O	CC(C)C1CC(Cl)CCC1C(=O)[O-]	85.2
C#CCS(=O)(=O)NCC([NH])=O	C#CCS(=O)(=O)NCC([NH-])=O	86.7
[C]#CCS(=O)(=O)NCC(N)=O	[C-]#CCS(=O)(=O)NCC(N)=O	91.7